**Computed bond dissociation enthalpy by substituent (gas phase, 298.15 K, machine-learned potential, ±0.5 kcal/mol)**

substituent: molecule; product; bond dissociation enthalpy (kcal/mol)
4-chlorophenyl: CC(=O)SCc1ccc(Cl)cc1; CC(=O)S[CH]c1ccc(Cl)cc1 + [H]; 85.1
methylsulfinyl: CC(=O)SCS(C)=O; CC(=O)S[CH]S(C)=O + [H]; 95.2
fluoromethyl: CC(=O)SCCF; CC(=O)S[CH]CF + [H]; 95.6
H: CSC(C)=O; [CH2]SC(C)=O + [H]; 95.6
tert-butyl: CC(=O)SCC(C)(C)C; CC(=O)S[CH]C(C)(C)C + [H]; 95.8
methylsulfonyl: CC(=O)SCS(C)(=O)=O; CC(=O)S[CH]S(C)(=O)=O + [H]; 95.9
trifluoromethyl: CC(=O)SCC(F)(F)F; CC(=O)S[CH]C(F)(F)F + [H]; 96.9
acetoxy: CC(=O)OCSC(C)=O; CC(=O)O[CH]SC(C)=O + [H]; 97.6

dimethylamino: CN(C)c1ccc(Cl)[nH]1; CN(C)C1=CC=C(Cl)[N]1 + [H]; 71.9
acetamido: CC(=O)Nc1ccc(Cl)[nH]1; CC(=O)NC1=CC=C(Cl)[N]1 + [H]; 80.5
phenyl: Clc1ccc(-c2ccccc2)[nH]1; ClC1=CC=C(c2ccccc2)[N]1 + [H]; 83.1
cyclopropyl: Clc1ccc(C2CC2)[nH]1; ClC1=CC=C(C2CC2)[N]1 + [H]; 83.2
isopropyl: CC(C)c1ccc(Cl)[nH]1; CC(C)C1=CC=C(Cl)[N]1 + [H]; 86.3
hydroxymethyl: OCc1ccc(Cl)[nH]1; OCC1=CC=C(Cl)[N]1 + [H]; 86.7
aminomethyl: NCc1ccc(Cl)[nH]1; NCC1=CC=C(Cl)[N]1 + [H]; 88.4
methoxycarbonyl: COC(=O)c1ccc(Cl)[nH]1; COC(=O)C1=CC=C(Cl)[N]1 + [H]; 94.9

amino: Nc1c[nH]c2cc(C3CC3)ccc12; NC1=C[N]c2cc(C3CC3)ccc21 + [H]; 79.5
acetamido: CC(=O)Nc1c[nH]c2cc(C3CC3)ccc12; CC(=O)NC1=C[N]c2cc(C3CC3)ccc21 + [H]; 85.2
mercapto: Sc1c[nH]c2cc(C3CC3)ccc12; SC1=C[N]c2cc(C3CC3)ccc21 + [H]; 85.7
cyclopropyl: c1cc2c(C3CC3)c[nH]c2cc1C1CC1; C1=C(C2CC2)c2ccc(C3CC3)cc2[N]1 + [H]; 86.7
acetoxy: CC(=O)Oc1c[nH]c2cc(C3CC3)ccc12; CC(=O)OC1=C[N]c2cc(C3CC3)ccc21 + [H]; 87.5
H: c1cc2ccc(C3CC3)cc2[nH]1; C1=Cc2ccc(C3CC3)cc2[N]1 + [H]; 90.7
cyano: N#Cc1c[nH]c2cc(C3CC3)ccc12; N#CC1=C[N]c2cc(C3CC3)ccc21 + [H]; 91.2
formyl: O=Cc1c[nH]c2cc(C3CC3)ccc12; O=CC1=C[N]c2cc(C3CC3)ccc21 + [H]; 92.7